Enthalpies of homolysis (computed, isolated molecules, 298.15 K, machine-learned potential, ±0.5 kcal/mol):

COP(=O)(OC)c1ccc(N(C)C)cc1

{"bond": "C-H", "radicals_formed": "COP(=O)(OC)c1[c]cc(N(C)C)cc1 + hydrogen atom, [H]", "enthalpy_of_homolysis_kcal_per_mol": 112.8}
{"bond": "C-H", "radicals_formed": "COP(=O)(OC)c1c[c]c(N(C)C)cc1 + hydrogen atom, [H]", "enthalpy_of_homolysis_kcal_per_mol": 111.4}
{"bond": "O-P", "radicals_formed": "methoxy radical, C[O] + CO[P](=O)c1ccc(N(C)C)cc1", "enthalpy_of_homolysis_kcal_per_mol": 109.2}
{"bond": "C-P", "radicals_formed": "CO[P](=O)OC + CN(C)c1cc[c]cc1", "enthalpy_of_homolysis_kcal_per_mol": 106.4}
{"bond": "C-H", "radicals_formed": "[CH2]OP(=O)(OC)c1ccc(N(C)C)cc1 + hydrogen atom, [H]", "enthalpy_of_homolysis_kcal_per_mol": 99.1}
{"bond": "C-N", "radicals_formed": "COP(=O)(OC)c1cc[c]cc1 + C[N]C", "enthalpy_of_homolysis_kcal_per_mol": 96.1}
{"bond": "C-H", "radicals_formed": "[CH2]N(C)c1ccc(P(=O)(OC)OC)cc1 + hydrogen atom, [H]", "enthalpy_of_homolysis_kcal_per_mol": 90.4}
{"bond": "C-O", "radicals_formed": "methyl radical, [CH3] + COP([O])(=O)c1ccc(N(C)C)cc1", "enthalpy_of_homolysis_kcal_per_mol": 86.4}
{"bond": "C-N", "radicals_formed": "C[N]c1ccc(P(=O)(OC)OC)cc1 + methyl radical, [CH3]", "enthalpy_of_homolysis_kcal_per_mol": 71.6}

COP(=O)(OC)c1ccc(S(C)(=O)=O)cc1

{"bond": "C-H", "radicals_formed": "COP(=O)(OC)c1c[c]c(S(C)(=O)=O)cc1 + hydrogen atom, [H]", "enthalpy_of_homolysis_kcal_per_mol": 114.5}
{"bond": "C-H", "radicals_formed": "COP(=O)(OC)c1[c]cc(S(C)(=O)=O)cc1 + hydrogen atom, [H]", "enthalpy_of_homolysis_kcal_per_mol": 113.7}
{"bond": "O-P", "radicals_formed": "methoxy radical, C[O] + CO[P](=O)c1ccc(S(C)(=O)=O)cc1", "enthalpy_of_homolysis_kcal_per_mol": 109.7}
{"bond": "C-H", "radicals_formed": "[CH2]S(=O)(=O)c1ccc(P(=O)(OC)OC)cc1 + hydrogen atom, [H]", "enthalpy_of_homolysis_kcal_per_mol": 104.4}
{"bond": "C-P", "radicals_formed": "CO[P](=O)OC + CS(=O)(=O)c1cc[c]cc1", "enthalpy_of_homolysis_kcal_per_mol": 102.9}
{"bond": "C-H", "radicals_formed": "[CH2]OP(=O)(OC)c1ccc(S(C)(=O)=O)cc1 + hydrogen atom, [H]", "enthalpy_of_homolysis_kcal_per_mol": 99.6}
{"bond": "C-O", "radicals_formed": "methyl radical, [CH3] + COP([O])(=O)c1ccc(S(C)(=O)=O)cc1", "enthalpy_of_homolysis_kcal_per_mol": 91.4}
{"bond": "C-S", "radicals_formed": "COP(=O)(OC)c1cc[c]cc1 + C[S](=O)=O", "enthalpy_of_homolysis_kcal_per_mol": 82.1}
{"bond": "C-S", "radicals_formed": "COP(=O)(OC)c1ccc([S](=O)=O)cc1 + methyl radical, [CH3]", "enthalpy_of_homolysis_kcal_per_mol": 72.0}

COc1ccc(C(N)=O)cc1

{"bond": "C-H", "radicals_formed": "COc1[c]cc(C(N)=O)cc1 + hydrogen atom, [H]", "enthalpy_of_homolysis_kcal_per_mol": 112.6}
{"bond": "C-H", "radicals_formed": "COc1c[c]c(C(N)=O)cc1 + hydrogen atom, [H]", "enthalpy_of_homolysis_kcal_per_mol": 110.7}
{"bond": "N-H", "radicals_formed": "COc1ccc(C([NH])=O)cc1 + hydrogen atom, [H]", "enthalpy_of_homolysis_kcal_per_mol": 109.9}
{"bond": "C-O", "radicals_formed": "methoxy radical, C[O] + NC(=O)c1cc[c]cc1", "enthalpy_of_homolysis_kcal_per_mol": 102.7}
{"bond": "C-C", "radicals_formed": "COc1cc[c]cc1 + N[C]=O", "enthalpy_of_homolysis_kcal_per_mol": 102.2}
{"bond": "C-H", "radicals_formed": "[CH2]Oc1ccc(C(N)=O)cc1 + hydrogen atom, [H]", "enthalpy_of_homolysis_kcal_per_mol": 98.0}
{"bond": "C-N", "radicals_formed": "COc1ccc([C]=O)cc1 + amino radical, [NH2]", "enthalpy_of_homolysis_kcal_per_mol": 97.2}
{"bond": "C-O", "radicals_formed": "methyl radical, [CH3] + NC(=O)c1ccc([O])cc1", "enthalpy_of_homolysis_kcal_per_mol": 66.3}

COc1ccc(C)cc1

{"bond": "C-H", "radicals_formed": "COc1[c]cc(C)cc1 + hydrogen atom, [H]", "enthalpy_of_homolysis_kcal_per_mol": 112.4}
{"bond": "C-H", "radicals_formed": "COc1c[c]c(C)cc1 + hydrogen atom, [H]", "enthalpy_of_homolysis_kcal_per_mol": 112.2}
{"bond": "C-C", "radicals_formed": "COc1cc[c]cc1 + methyl radical, [CH3]", "enthalpy_of_homolysis_kcal_per_mol": 103.7}
{"bond": "C-O", "radicals_formed": "methoxy radical, C[O] + Cc1cc[c]cc1", "enthalpy_of_homolysis_kcal_per_mol": 101.5}
{"bond": "C-H", "radicals_formed": "[CH2]Oc1ccc(C)cc1 + hydrogen atom, [H]", "enthalpy_of_homolysis_kcal_per_mol": 97.3}
{"bond": "C-H", "radicals_formed": "[CH2]c1ccc(OC)cc1 + hydrogen atom, [H]", "enthalpy_of_homolysis_kcal_per_mol": 88.9}
{"bond": "C-O", "radicals_formed": "methyl radical, [CH3] + Cc1ccc([O])cc1", "enthalpy_of_homolysis_kcal_per_mol": 63.3}

COc1ccc(CC(=O)O)cc1

{"bond": "C-H", "radicals_formed": "COc1c[c]c(CC(=O)O)cc1 + hydrogen atom, [H]", "enthalpy_of_homolysis_kcal_per_mol": 113.0}
{"bond": "C-H", "radicals_formed": "COc1[c]cc(CC(=O)O)cc1 + hydrogen atom, [H]", "enthalpy_of_homolysis_kcal_per_mol": 112.6}
{"bond": "O-H", "radicals_formed": "COc1ccc(CC([O])=O)cc1 + hydrogen atom, [H]", "enthalpy_of_homolysis_kcal_per_mol": 108.9}
{"bond": "C-O", "radicals_formed": "COc1ccc(C[C]=O)cc1 + hydroxyl radical, [OH]", "enthalpy_of_homolysis_kcal_per_mol": 108.8}
{"bond": "C-O", "radicals_formed": "methoxy radical, C[O] + O=C(O)Cc1cc[c]cc1", "enthalpy_of_homolysis_kcal_per_mol": 102.0}
{"bond": "C-C", "radicals_formed": "COc1cc[c]cc1 + [CH2]C(=O)O", "enthalpy_of_homolysis_kcal_per_mol": 98.9}
{"bond": "C-H", "radicals_formed": "[CH2]Oc1ccc(CC(=O)O)cc1 + hydrogen atom, [H]", "enthalpy_of_homolysis_kcal_per_mol": 97.7}
{"bond": "C-H", "radicals_formed": "COc1ccc([CH]C(=O)O)cc1 + hydrogen atom, [H]", "enthalpy_of_homolysis_kcal_per_mol": 82.3}
{"bond": "C-C", "radicals_formed": "[CH2]c1ccc(OC)cc1 + O=[C]O", "enthalpy_of_homolysis_kcal_per_mol": 79.3}
{"bond": "C-O", "radicals_formed": "methyl radical, [CH3] + [O]c1ccc(CC(=O)O)cc1", "enthalpy_of_homolysis_kcal_per_mol": 64.8}

COc1ccc(CC(C)=O)cc1

{"bond": "C-H", "radicals_formed": "COc1c[c]c(CC(C)=O)cc1 + hydrogen atom, [H]", "enthalpy_of_homolysis_kcal_per_mol": 112.6}
{"bond": "C-H", "radicals_formed": "COc1[c]cc(CC(C)=O)cc1 + hydrogen atom, [H]", "enthalpy_of_homolysis_kcal_per_mol": 112.5}
{"bond": "C-O", "radicals_formed": "methoxy radical, C[O] + CC(=O)Cc1cc[c]cc1", "enthalpy_of_homolysis_kcal_per_mol": 101.9}
{"bond": "C-C", "radicals_formed": "COc1cc[c]cc1 + [CH2]C(C)=O", "enthalpy_of_homolysis_kcal_per_mol": 97.9}
{"bond": "C-H", "radicals_formed": "[CH2]Oc1ccc(CC(C)=O)cc1 + hydrogen atom, [H]", "enthalpy_of_homolysis_kcal_per_mol": 97.7}
{"bond": "C-H", "radicals_formed": "[CH2]C(=O)Cc1ccc(OC)cc1 + hydrogen atom, [H]", "enthalpy_of_homolysis_kcal_per_mol": 96.3}
{"bond": "C-C", "radicals_formed": "COc1ccc(C[C]=O)cc1 + methyl radical, [CH3]", "enthalpy_of_homolysis_kcal_per_mol": 84.9}
{"bond": "C-H", "radicals_formed": "COc1ccc([CH]C(C)=O)cc1 + hydrogen atom, [H]", "enthalpy_of_homolysis_kcal_per_mol": 82.3}
{"bond": "C-C", "radicals_formed": "[CH2]c1ccc(OC)cc1 + acetyl radical, C[C]=O", "enthalpy_of_homolysis_kcal_per_mol": 70.9}
{"bond": "C-O", "radicals_formed": "methyl radical, [CH3] + CC(=O)Cc1ccc([O])cc1", "enthalpy_of_homolysis_kcal_per_mol": 64.5}

COc1ccc(CF)cc1

{"bond": "C-H", "radicals_formed": "COc1[c]cc(CF)cc1 + hydrogen atom, [H]", "enthalpy_of_homolysis_kcal_per_mol": 112.6}
{"bond": "C-H", "radicals_formed": "COc1c[c]c(CF)cc1 + hydrogen atom, [H]", "enthalpy_of_homolysis_kcal_per_mol": 112.4}
{"bond": "C-C", "radicals_formed": "COc1cc[c]cc1 + [CH2]F", "enthalpy_of_homolysis_kcal_per_mol": 104.1}
{"bond": "C-O", "radicals_formed": "methoxy radical, C[O] + FCc1cc[c]cc1", "enthalpy_of_homolysis_kcal_per_mol": 101.6}
{"bond": "C-F", "radicals_formed": "[CH2]c1ccc(OC)cc1 + fluorine atom, [F]", "enthalpy_of_homolysis_kcal_per_mol": 98.6}
{"bond": "C-H", "radicals_formed": "[CH2]Oc1ccc(CF)cc1 + hydrogen atom, [H]", "enthalpy_of_homolysis_kcal_per_mol": 97.6}
{"bond": "C-H", "radicals_formed": "COc1ccc([CH]F)cc1 + hydrogen atom, [H]", "enthalpy_of_homolysis_kcal_per_mol": 87.0}
{"bond": "C-O", "radicals_formed": "methyl radical, [CH3] + [O]c1ccc(CF)cc1", "enthalpy_of_homolysis_kcal_per_mol": 64.5}

COc1ccc(NC(C)=O)cc1

{"bond": "C-H", "radicals_formed": "COc1c[c]c(NC(C)=O)cc1 + hydrogen atom, [H]", "enthalpy_of_homolysis_kcal_per_mol": 112.8}
{"bond": "C-H", "radicals_formed": "COc1[c]cc(NC(C)=O)cc1 + hydrogen atom, [H]", "enthalpy_of_homolysis_kcal_per_mol": 112.5}
{"bond": "C-N", "radicals_formed": "COc1cc[c]cc1 + CC([NH])=O", "enthalpy_of_homolysis_kcal_per_mol": 109.8}
{"bond": "C-O", "radicals_formed": "methoxy radical, C[O] + CC(=O)Nc1cc[c]cc1", "enthalpy_of_homolysis_kcal_per_mol": 101.7}
{"bond": "C-H", "radicals_formed": "[CH2]C(=O)Nc1ccc(OC)cc1 + hydrogen atom, [H]", "enthalpy_of_homolysis_kcal_per_mol": 97.8}
{"bond": "C-H", "radicals_formed": "[CH2]Oc1ccc(NC(C)=O)cc1 + hydrogen atom, [H]", "enthalpy_of_homolysis_kcal_per_mol": 97.5}
{"bond": "N-H", "radicals_formed": "COc1ccc([N]C(C)=O)cc1 + hydrogen atom, [H]", "enthalpy_of_homolysis_kcal_per_mol": 93.2}
{"bond": "C-C", "radicals_formed": "COc1ccc(N[C]=O)cc1 + methyl radical, [CH3]", "enthalpy_of_homolysis_kcal_per_mol": 87.7}
{"bond": "C-N", "radicals_formed": "COc1ccc([NH])cc1 + acetyl radical, C[C]=O", "enthalpy_of_homolysis_kcal_per_mol": 80.7}
{"bond": "C-O", "radicals_formed": "methyl radical, [CH3] + CC(=O)Nc1ccc([O])cc1", "enthalpy_of_homolysis_kcal_per_mol": 61.4}